Computed enthalpies of isomers (isolated molecules, 298.15 K)

C5H6N4O3S (±0.2 kcal/mol):

{"isomer": "NS(=O)(=O)c1nccc(/C=N/O)n1", "delta_h_relative_to_the_lowest_isomer_listed_kcal_per_mol": 0.0}
{"isomer": "NS(=O)(=O)c1nccc(/C=N\\O)n1", "delta_h_relative_to_the_lowest_isomer_listed_kcal_per_mol": 2.6}

C16H24N4O2S2 (±1 kcal/mol):

{"isomer": "O=C(N[C@]1([C@H](O)c2cscn2)CCC[C@@H]2NCN[C@H]21)[C@H]1CCSC1", "delta_h_relative_to_the_lowest_isomer_listed_kcal_per_mol": 0.0}
{"isomer": "Cc1ccsc1CO[C@]1(N(C)c2ncsn2)CCNC[C@H]1CCO", "delta_h_relative_to_the_lowest_isomer_listed_kcal_per_mol": 29.4}

C13H10FN3O3 (±0.9 kcal/mol):

{"isomer": "O=C(O)N(C(=O)Nc1ccc(F)nc1)c1ccccc1", "delta_h_relative_to_the_lowest_isomer_listed_kcal_per_mol": 0.0}
{"isomer": "O=CN(C(=O)Nc1ccccc1)c1ccc(O)nc1F", "delta_h_relative_to_the_lowest_isomer_listed_kcal_per_mol": 7.4}